Conformers of N[C@]1(/C=N\O)CCc2nc(C(=O)OC(F)(F)F)ncc2[C@@H]1O (calculated, isolated molecules, atoms numbered as in the SMILES, hydrogens last, machine-learned potential, ±0.1 kcal/mol)

conformer: shape | relative energy (kcal/mol)
- 1: H23-N1-C2-C3 51°; N1-C2-C3-N4 -58°; C3-N4-O5-H26 179°; N9-C10-C11-O12 -4°; C10-C11-O13-C14 -179°; hydrogen bond N1-H···O5 2.12 Å; hydrogen bond O22-H···N1 2.12 Å | 0.00
- 2: H23-N1-C2-C3 72°; N1-C2-C3-N4 -58°; C3-N4-O5-H26 180°; N9-C10-C11-O12 168°; C10-C11-O13-C14 179°; hydrogen bond O22-H···N1 2.08 Å | 0.22
- 3: H23-N1-C2-C3 -41°; N1-C2-C3-N4 -56°; C3-N4-O5-H26 -180°; N9-C10-C11-O12 0°; C10-C11-O13-C14 -179° | 1.59
- 4: H23-N1-C2-C3 -41°; N1-C2-C3-N4 -56°; C3-N4-O5-H26 -180°; N9-C10-C11-O12 -164°; C10-C11-O13-C14 -179° | 1.65